Bonds broken and formed (calculated, gas phase, 298.15 K, bond dissociation enthalpies in kJ/mol, ±1.9 kJ/mol)

NCCN=O + Br → NCBr + CN=O; broken C-C in NCCN=O 223, Br-H in Br 365; formed C-Br in NCBr 285, C-H in CN=O 299; ΔH 588 - 584 = 4 kJ/mol

O=CCC(CCO)N=O + [H][H] → O=NCCCO + CC=O; broken C-C in O=CCC(CCO)N=O 226, H-H in [H][H] 435; formed C-H in O=NCCCO 289, C-H in CC=O 399; ΔH 661 - 688 = -27 kJ/mol